Calculated isomers (isolated molecules, 298.15 K, ±0.2 kcal/mol)

C7H10N4O2:

isomer: relative enthalpy (kcal/mol)
O/N=C/CO[C@H]1CCc2nn[nH]c21: 0.0
O/N=C\CO[C@H]1CCc2nn[nH]c21: 0.9

C10H20Si:

C=C(C)[C@H]1CC[C@@H]1[Si](C)(C)C: 0.0
C=C(C)[C@H]1CC[C@H]1[Si](C)(C)C: 0.8

C6H9N2OP:

CP(C)CC(=O)/N=C/C#N: 0.0
CP(C)CC(=O)/N=C\C#N: 0.6